Reaction thermochemistry (calculated, gas phase, 298.15 K, from a machine-learned potential, ±0.6 kcal/mol)

reaction: type | ΔH (kcal/mol) | Gibbs energy of reaction (kcal/mol)
C=CCC=COCc1ccc(Cl)cc1 + methane (C) ⇌ ethylene (C=C) + CCC=COCc1ccc(Cl)cc1: exchange of groups with methane | 5.1 | 4.0
C=CCC=COCc1ccc(Cl)cc1 + chlorine (ClCl) ⇌ C=CC(Cl)C=COCc1ccc(Cl)cc1 + hydrogen chloride (Cl): chlorination of a saturated carbon | -29.7 | -29.4
OC(Cl)C(F)F + methane (C) ⇌ CC(O)Cl + FCF: exchange of groups with methane | 3.4 | 1.6
OC(Cl)C(F)F + chlorine (ClCl) ⇌ OC(Cl)C(F)(F)Cl + hydrogen chloride (Cl): chlorination of a saturated carbon | -27.4 | -26.5
C=CCC(=O)OC(C)CC#N + hydrogen bromide (Br) ⇌ CC(CC#N)OC(=O)CCCBr: addition of hydrogen bromide to the C=C bond | -18.7 | -7.0
C=CCC(=O)OC(C)CC#N + bromine (BrBr) ⇌ CC(CC#N)OC(=O)CC(Br)CBr: addition of bromine to the C=C bond | -29.5 | -17.3
O=C1CCC(S)N1 + chlorine (ClCl) ⇌ O=C1CCC(S)(Cl)N1 + hydrogen chloride (Cl): chlorination of a saturated carbon | -30.4 | -29.6
O=C1CCC(S)N1 + chlorine (ClCl) ⇌ O=C1CC(Cl)C(S)N1 + hydrogen chloride (Cl): chlorination of a saturated carbon | -28.7 | -28.2